Bond dissociation enthalpies (computed, gas phase, 298.15 K, machine-learned potential, ±0.5 kcal/mol)

N#CCC(=O)OCC=O

bond: radicals formed | bond dissociation enthalpy (kcal/mol)
C-C: [C]#N + [CH2]C(=O)OCC=O | 112.9
C-O: N#CC[C]=O + [O]CC=O | 100.8
C-H: N#C[CH]C(=O)OCC=O + [H] | 91.2
C-H: N#CCC(=O)O[CH]C=O + [H] | 90.6
C-H: N#CCC(=O)OC[C]=O + [H] | 90.1
C-C: [CH2]C#N + O=[C]OCC=O | 84.5
C-O: N#CCC([O])=O + [CH2]C=O | 82.3
C-C: [CH2]OC(=O)CC#N + [CH]=O | 81.7

N#CCC(=O)OCCN

C-C: [C]#N + [CH2]C(=O)OCCN | 113.8
C-O: N#CC[C]=O + NCC[O] | 101.7
N-H: N#CCC(=O)OCC[NH] + [H] | 101.6
C-H: N#CCC(=O)O[CH]CN + [H] | 100.5
C-O: N#CCC([O])=O + [CH2]CN | 93.6
C-H: N#C[CH]C(=O)OCCN + [H] | 91.0
C-H: N#CCC(=O)OC[CH]N + [H] | 89.8
C-N: [CH2]COC(=O)CC#N + [NH2] | 87.8
C-C: [CH2]OC(=O)CC#N + [CH2]N | 84.6
C-C: [CH2]C#N + NCCO[C]=O | 83.3

N#CCC(=O)OCF

C-F: [CH2]OC(=O)CC#N + [F] | 114.9
C-C: [C]#N + [CH2]C(=O)OCF | 111.9
C-H: N#CCC(=O)O[CH]F + [H] | 102.2
C-O: N#CCC([O])=O + [CH2]F | 95.3
C-O: N#CC[C]=O + [O]CF | 94.6
C-H: N#C[CH]C(=O)OCF + [H] | 90.8
C-C: [CH2]C#N + O=[C]OCF | 82.1

N#CCC(=O)OCN

C-C: [C]#N + [CH2]C(=O)OCN | 113.5
N-H: N#CCC(=O)OC[NH] + [H] | 104.1
C-O: N#CC[C]=O + NC[O] | 100.7
C-H: N#CCC(=O)O[CH]N + [H] | 97.2
C-N: [CH2]OC(=O)CC#N + [NH2] | 91.9
C-H: N#C[CH]C(=O)OCN + [H] | 90.8
C-O: N#CCC([O])=O + [CH2]N | 90.1
C-C: [CH2]C#N + NCO[C]=O | 81.9